Isomers (calculated, isolated molecules, 298.15 K):

C7H11NO3 (±0.009 eV):

{"isomer": "O=C(O)CC/C(=N/O)C1CC1", "enthalpy_above_the_lowest_of_these_ev": 0.000}
{"isomer": "O=C(O)CC/C(=N\\O)C1CC1", "enthalpy_above_the_lowest_of_these_ev": 0.006}

C9H14O4 (±0.01 eV):

{"isomer": "COC(=O)[C@@H]1CCC(=O)[C@H](OC)C1", "enthalpy_above_the_lowest_of_these_ev": 0.000}
{"isomer": "COC(=O)[C@@H]1CCC(=O)[C@@H](OC)C1", "enthalpy_above_the_lowest_of_these_ev": 0.012}

C7H16BN7O2 (±0.012 eV):

{"isomer": "NN[C@@H]1CNC[C@H](Nc2nnc[nH]2)[C@@H]1B(O)O", "enthalpy_above_the_lowest_of_these_ev": 0.000}
{"isomer": "NN[C@@H]1CNC[C@@H](Nc2nnc[nH]2)[C@H]1B(O)O", "enthalpy_above_the_lowest_of_these_ev": 0.010}
{"isomer": "NN[C@@H]1CNC[C@@H](Nc2nnc[nH]2)[C@@H]1B(O)O", "enthalpy_above_the_lowest_of_these_ev": 0.105}
{"isomer": "NN[C@@H]1CNC[C@H](Nc2nnc[nH]2)[C@H]1B(O)O", "enthalpy_above_the_lowest_of_these_ev": 0.183}

C5H4N4 (±0.018 eV):

{"isomer": "N#Cc1nccnc1N", "enthalpy_above_the_lowest_of_these_ev": 0.000}
{"isomer": "c1cnc2n[nH]nc2c1", "enthalpy_above_the_lowest_of_these_ev": 0.757}
{"isomer": "c1cc2[nH]nnc2cn1", "enthalpy_above_the_lowest_of_these_ev": 0.793}
{"isomer": "c1nnc2c[nH]cc2n1", "enthalpy_above_the_lowest_of_these_ev": 1.382}
{"isomer": "C=Cc1ncnn1C#N", "enthalpy_above_the_lowest_of_these_ev": 1.461}

C7H9ClO2 (±0.009 eV):

{"isomer": "C=CC[C@@H]1C(=O)OC[C@H]1Cl", "enthalpy_above_the_lowest_of_these_ev": 0.000}
{"isomer": "C=CC[C@@H]1C(=O)OC[C@@H]1Cl", "enthalpy_above_the_lowest_of_these_ev": 0.033}

C14H23F3N2O (±0.04 eV):

{"isomer": "CC[C@@H]1C[C@@H]2CCCN[C@@]23CCNC[C@@]13OC(F)(F)F", "enthalpy_above_the_lowest_of_these_ev": 0.000}
{"isomer": "OCC[C@@H]1[C@@H](C(F)(F)F)CC[C@@]23CNCC[C@H]2NC[C@@H]13", "enthalpy_above_the_lowest_of_these_ev": 0.274}
{"isomer": "N[C@@H]1NC[C@@H]2CCCC[C@]23COCC[C@H]3[C@@H]1C(F)(F)F", "enthalpy_above_the_lowest_of_these_ev": 0.323}
{"isomer": "C=C[C@@H]1CCN[C@H](CC[C@@H]2CC[C@@H](OC(F)(F)F)N2)C1", "enthalpy_above_the_lowest_of_these_ev": 0.433}

C7H12OS (±0.018 eV):

{"isomer": "CSC(=O)CC1CCC1", "enthalpy_above_the_lowest_of_these_ev": 0.000}
{"isomer": "CSCC(=C=O)C(C)C", "enthalpy_above_the_lowest_of_these_ev": 0.277}
{"isomer": "CSCC(=O)C1CCC1", "enthalpy_above_the_lowest_of_these_ev": 0.331}
{"isomer": "COCC(=S)C1CCC1", "enthalpy_above_the_lowest_of_these_ev": 1.327}

C13H9F3N2O2 (±0.013 eV):

{"isomer": "O/N=C/c1cccc2ccnc(/C=C/OC(F)(F)F)c12", "enthalpy_above_the_lowest_of_these_ev": 0.000}
{"isomer": "O/N=C/c1cccc2ccnc(/C=C\\OC(F)(F)F)c12", "enthalpy_above_the_lowest_of_these_ev": 0.054}
{"isomer": "O/N=C\\c1cccc2ccnc(/C=C/OC(F)(F)F)c12", "enthalpy_above_the_lowest_of_these_ev": 0.071}
{"isomer": "O/N=C\\c1cccc2ccnc(/C=C\\OC(F)(F)F)c12", "enthalpy_above_the_lowest_of_these_ev": 0.132}